# Electron affinities of radicals, calculated (gas phase, 298.15 K, from a machine-learned potential, ±0.5 kcal/mol)

radical: anion, electron affinity (kcal/mol)
- CC(C)C1CCN(C[NH])CC1: CC(C)C1CCN(C[NH-])CC1, 23.9